## Geometry and vibrations (calculated, gas phase, Å, at the energy minimum)

### Nc1ccccc1/C=N/[C@H]1CC[C@](S)(C(=O)Nc2cncs2)CO1, C16H18N4O2S2

42
C16H18N4O2S2
H -1.8043 -0.6363 0.4604
C 1.7680 -2.6318 3.9904
C 1.4519 -2.5830 6.3569
H 0.5141 -1.3602 -2.0639
C -0.9440 1.5686 -0.9556
H 1.7251 -2.9109 7.3503
H -1.9784 1.3501 -1.2291
C 0.4172 -1.6796 6.2037
H 1.0390 -1.7928 1.6675
C 0.3450 2.6852 -6.3916
H 2.2656 0.2822 -2.2475
C -1.3570 2.1215 -7.6434
C 0.3948 -1.3572 2.4303
N -0.9654 -0.2936 4.8096
N -0.5763 -0.5892 2.1033
H 0.9569 2.0291 -3.8644
N 0.0868 1.6331 -4.1895
C -0.7064 1.2169 0.5081
S -1.7661 1.2809 -6.1954
H -1.5936 -0.1895 5.5845
H 0.2812 1.5415 0.8366
S 1.6556 1.3384 -1.6955
H -1.3291 -0.1528 3.8784
N -0.2512 2.8067 -7.6189
H -0.1066 -1.3013 7.0724
H -2.0029 2.0652 -8.5056
O 0.1319 -0.9476 -0.1311
C -0.1750 -0.7435 -1.4880
C 0.0290 -1.2270 4.9329
C -0.3221 1.9028 -5.4915
H 2.9535 -3.7733 5.3653
C 2.1437 -3.0694 5.2462
C -0.7946 -0.2867 0.7185
H -0.7778 2.6331 -1.1313
C -0.0538 0.7332 -1.8954
H 2.2854 -2.9985 3.1126
H -1.1978 -1.0614 -1.7096
O -1.6745 0.3446 -3.6105
C -0.6147 0.8741 -3.3145
H 1.2774 3.1918 -6.1947
C 0.7177 -1.7226 3.8031
H -1.4481 1.7092 1.1359

Frequencies (harmonic, cm-1): 13, 19, 24, 37, 62, 76, 84, 104, 144, 150, 180, 196, 204, 208, 229, 243, 279, 305, 317, 336, 337, 350, 367, 384, 412, 422, 457, 474, 503, 512, 521, 551, 564, 580, 603, 611, 620, 631, 633, 707, 718, 744, 752, 756, 761, 799, 802, 819, 841, 848, 860, 878, 888, 894, 916, 946, 955, 987, 1000, 1006, 1022, 1037, 1053, 1091, 1103, 1114, 1138, 1146, 1151, 1172, 1177, 1180, 1224, 1235, 1248, 1261, 1274, 1295, 1305, 1313, 1336, 1350, 1351, 1362, 1364, 1385, 1398, 1406, 1416, 1447, 1480, 1493, 1496, 1508, 1522, 1530, 1597, 1608, 1643, 1661, 1686, 1713, 2696, 2972, 3031, 3040, 3062, 3089, 3100, 3102, 3116, 3169, 3172, 3191, 3212, 3218, 3225, 3507, 3555, 3690
Zero-point energy: 205.9 kcal/mol
Entropy at 298.15 K (vibrations below 60 cm^-1 counted as 60): 646.0 J/(mol K)
Rotational constants (GHz): 0.859, 0.064, 0.062

### Nc1ccccc1/C=N\[C@H]1CC[C@](S)(C(=O)Nc2cncs2)CO1, C16H18N4O2S2

42
C16H18N4O2S2
H -1.6833 5.1636 3.5201
C -0.0060 -0.5257 -1.0314
H -1.2816 2.2089 -0.4154
N -2.8413 0.1227 1.0452
C 3.3142 -2.8040 -2.8452
H 0.0490 -0.3870 -2.1098
C -1.4665 -0.2329 0.7745
C 0.3516 -1.9724 -0.6448
H -1.7704 -2.2792 -1.6256
S -0.7422 -3.1337 -1.5429
S 4.7806 -2.4124 -2.0313
H -0.1423 5.7577 1.6955
C 3.5798 -3.2724 -4.1012
N -3.2621 3.0430 3.6062
C -1.1898 -1.6264 1.3060
O 2.7200 -1.8341 -0.2929
C -1.3441 2.8536 0.4506
H 0.9706 -1.5102 1.3395
H 0.3474 -3.1454 1.1694
C -3.1126 1.3260 1.3779
O -1.3207 -0.1973 -0.6458
C 1.8168 -2.1707 -1.0390
H -1.2559 -1.6054 2.3942
H -4.1564 1.5178 1.6265
H 0.0787 4.2789 -0.2862
H 0.7164 0.1387 -0.5407
C -0.7217 4.8476 1.6286
H 6.7109 -2.8587 -3.4753
C -2.2264 2.5055 1.4777
C -2.3522 3.3481 2.5946
C 5.6335 -2.9077 -3.4451
H 1.2501 -2.9251 -2.8416
C -0.5922 4.0171 0.5184
H -3.3780 2.0630 3.8024
H -0.7511 0.4832 1.2050
H 2.8306 -3.5851 -4.8120
H -3.1320 3.5734 4.4509
N 4.9062 -3.3285 -4.4384
N 2.0486 -2.6518 -2.2879
C 0.1881 -2.1096 0.8718
H -1.9738 -2.2900 0.9408
C -1.5902 4.5171 2.6569

Frequencies (harmonic, cm-1): 17, 21, 32, 38, 55, 64, 83, 105, 120, 149, 178, 191, 213, 222, 236, 275, 301, 311, 314, 330, 345, 363, 366, 405, 415, 428, 468, 491, 508, 520, 525, 537, 568, 590, 597, 610, 618, 623, 638, 680, 714, 737, 744, 755, 771, 799, 807, 828, 840, 853, 859, 876, 884, 896, 903, 937, 961, 982, 1000, 1007, 1021, 1042, 1057, 1081, 1100, 1115, 1125, 1147, 1154, 1162, 1177, 1177, 1216, 1224, 1238, 1262, 1268, 1296, 1299, 1312, 1333, 1344, 1349, 1350, 1357, 1384, 1402, 1412, 1425, 1447, 1486, 1492, 1495, 1502, 1522, 1531, 1597, 1627, 1652, 1674, 1681, 1723, 2689, 2964, 2996, 3056, 3060, 3090, 3104, 3108, 3114, 3172, 3189, 3197, 3212, 3218, 3224, 3564, 3571, 3672
Zero-point energy: 206.1 kcal/mol
Entropy at 298.15 K (vibrations below 60 cm^-1 counted as 60): 646.7 J/(mol K)
Rotational constants (GHz): 0.436, 0.086, 0.077

### C#CN1C[C@H](CN)CC1=O, C7H10N2O

20
C7H10N2O
H -1.4453 1.2267 -2.7265
C 0.8089 -1.2902 0.9832
H -1.6751 -0.4872 -0.3728
N 0.5920 0.0483 1.2785
N -1.7364 1.0428 -1.7753
C 0.4930 0.9788 3.6493
C 0.3184 -0.0743 -1.0430
H 0.4488 1.3613 4.6372
C -1.1758 -0.2197 -1.3069
H 0.8088 0.2634 -1.9563
C 0.5795 0.9141 0.0993
H 0.3976 -2.2754 -0.8802
H 1.9688 -1.4849 -0.7776
H -2.7459 1.0066 -1.7809
H -1.3271 -1.0533 -2.0018
H -0.2105 1.6568 0.1773
H 1.5404 1.4212 -0.0035
C 0.5434 0.5272 2.5343
O 0.9045 -2.1779 1.7921
C 0.9120 -1.3845 -0.5265

Frequencies (harmonic, cm-1): 61, 91, 122, 146, 171, 238, 261, 348, 390, 430, 457, 527, 534, 576, 627, 673, 706, 781, 819, 871, 919, 941, 1014, 1052, 1058, 1100, 1111, 1156, 1205, 1241, 1264, 1278, 1302, 1320, 1355, 1377, 1414, 1433, 1473, 1514, 1538, 1663, 1800, 2209, 2993, 3045, 3057, 3064, 3080, 3124, 3128, 3474, 3510, 3598
Zero-point energy: 103.8 kcal/mol
Entropy at 298.15 K (vibrations below 60 cm^-1 counted as 60): 411.0 J/(mol K)
Rotational constants (GHz): 2.111, 0.984, 0.762

### CN(C)c1cnnc(N)n1, C5H9N5

19
C5H9N5
N 0.0971 2.3365 1.6388
C -0.1554 0.2521 -0.0938
C -0.6585 -0.5341 -2.3337
N 1.0036 0.8666 3.1420
H -1.5663 0.0607 -2.4104
H 0.8507 1.5968 3.8134
H 0.9888 -0.0785 3.4773
H -0.8414 -1.4870 -2.8211
C 0.4469 1.0760 1.9140
C -0.5081 1.5828 -0.4424
H -0.8932 1.8515 -1.4127
H 0.1451 -0.0198 -2.8676
N -0.3811 2.5708 0.4174
N -0.3241 -0.7872 -0.9468
N 0.3487 0.0093 1.1109
H 1.3321 -2.0959 -0.7946
H -0.2252 -2.8376 -1.2185
C 0.2547 -2.0750 -0.6109
H 0.0856 -2.2880 0.4386

Frequencies (harmonic, cm-1): 67, 92, 110, 125, 199, 237, 242, 373, 398, 431, 463, 496, 526, 561, 615, 722, 736, 807, 855, 928, 1016, 1035, 1089, 1114, 1128, 1139, 1164, 1234, 1268, 1318, 1417, 1445, 1450, 1477, 1492, 1505, 1512, 1520, 1557, 1575, 1610, 1643, 3018, 3024, 3101, 3114, 3148, 3168, 3225, 3604, 3733
Zero-point energy: 97.0 kcal/mol
Entropy at 298.15 K (vibrations below 60 cm^-1 counted as 60): 408.6 J/(mol K)
Rotational constants (GHz): 2.639, 1.033, 0.750

### C[C@H](c1cncnc1)[C@H](Cl)CO/C=N/O, C9H12ClN3O2

27
C9H12ClN3O2
N 1.1745 -1.9176 -0.5238
N -0.8080 -1.5080 2.0551
H -0.3195 -0.5000 -1.6667
C 0.5037 0.1370 -1.9881
C 0.8911 1.0926 -0.8677
H 0.4452 3.5397 0.4852
C -0.3185 1.5847 -0.0604
H 1.5952 0.5998 -0.2018
C -2.2621 -0.0075 0.3212
H -2.4987 -2.6824 2.1189
H 0.2205 0.6967 -2.8751
N -2.8283 -1.0911 0.8599
H -0.8119 2.9167 1.5629
H 1.0345 -3.0511 0.9383
O 1.6016 -0.6835 -2.3892
H 0.7348 -0.1771 1.8111
C 1.8641 -1.7174 -1.5720
C -0.2819 -0.4090 1.5177
Cl 1.8018 2.4646 -1.5805
H -1.0407 2.0144 -0.7615
C -2.0619 -1.7901 1.6911
C -0.9659 0.3944 0.6080
H -2.8713 0.5570 -0.3765
O 1.6195 -3.0502 0.1732
H 2.6953 -2.3307 -1.8957
H 0.8272 2.2711 1.6471
C 0.0597 2.6468 0.9693

Frequencies (harmonic, cm-1): 30, 51, 61, 79, 101, 149, 189, 194, 204, 239, 266, 287, 316, 360, 373, 407, 417, 448, 469, 528, 556, 619, 639, 682, 739, 750, 818, 923, 929, 953, 970, 996, 1004, 1013, 1022, 1044, 1064, 1090, 1125, 1137, 1154, 1198, 1205, 1233, 1250, 1268, 1290, 1299, 1333, 1340, 1374, 1390, 1417, 1423, 1450, 1460, 1470, 1494, 1501, 1509, 1608, 1632, 1703, 3030, 3045, 3075, 3116, 3120, 3146, 3148, 3154, 3167, 3190, 3194, 3784
Zero-point energy: 133.5 kcal/mol
Entropy at 298.15 K (vibrations below 60 cm^-1 counted as 60): 506.3 J/(mol K)
Rotational constants (GHz): 0.681, 0.459, 0.324